Geometry (computed, isolated molecules, Å, at the energy minimum):

26
C8H11N3O3S
O 0.2933 -2.1071 -1.1853
H -1.0426 -3.7221 0.7772
C 0.3611 -2.1579 1.3569
H 1.9562 2.5007 -0.5187
N 0.1880 -2.4066 3.5487
C -0.5290 -3.1623 1.5357
N -0.0904 3.0281 -0.5829
C -0.5879 -3.2734 2.9500
H 1.3473 2.8271 -2.1637
N -1.2074 2.5696 -1.3756
H -1.4315 0.7112 -2.3291
C 0.6212 0.9751 -1.3522
O 0.8052 -1.6860 2.5313
H -1.1675 -3.9511 3.5534
S 0.9838 -1.4353 -0.1246
C -1.1200 0.3976 -0.1310
H -1.1037 2.9410 -2.3226
H -0.0757 4.0381 -0.6017
C 1.0976 2.4057 -1.1808
C -0.9335 1.1424 -1.4667
H 1.1415 0.4236 -2.1300
H -1.6679 -0.5380 -0.2179
O 2.4110 -1.4355 -0.0691
H -1.5475 1.0192 0.6500
H 0.8884 0.6712 0.8593
C 0.4102 0.2248 -0.0107
SMILES: O=S(=O)(c1ccno1)[C@@H]1C[C@H]2NNC[C@@H]12

21
C8H9N3O
C -0.1341 2.0051 1.1506
C -0.4795 -1.4526 0.3101
H 0.1287 3.0475 1.1208
H -1.1888 1.9724 2.9767
H 1.2523 -0.5929 -2.4779
N -0.8445 1.4825 2.1713
H 0.7169 2.8088 -1.7610
H 2.2499 2.3790 -1.0133
C 1.4299 1.9943 -1.6223
H -1.8700 -2.1997 1.5296
N -1.0445 -2.5135 1.0334
O -1.4568 -3.5704 0.1769
H 0.1675 -2.5237 -1.3949
C 0.7695 -0.4391 -1.5212
C 0.1155 0.9475 0.2816
H -0.9740 -4.3242 0.5232
C -0.5039 -0.1641 0.9119
H 1.8306 1.7263 -2.5977
C 0.1495 -1.5658 -0.8987
N -1.0930 0.1687 2.0716
C 0.7790 0.8138 -0.9707
SMILES: Cc1ccc(NO)c2n[nH]cc12

22
C7H10O3S2
H -4.1651 -0.2013 -0.5497
H 3.6790 1.4530 -1.6802
S 1.1899 -0.4542 1.4278
C 3.2200 1.3073 -0.7052
C -1.2273 -1.3096 0.3900
O 1.1075 2.6453 -1.4270
H 0.3538 -2.5973 0.9948
C -3.2969 -0.6015 -0.0580
S 1.4811 1.3280 -1.0017
C 0.7523 1.0749 0.6079
O 1.1541 0.1955 -1.8232
H 3.5007 0.3467 -0.2847
O -1.9810 -1.4967 1.5096
C -3.2354 -1.0618 1.2143
C -1.9798 -0.7596 -0.5987
H 1.0594 1.9046 1.2423
H -3.9591 -1.1517 2.0028
H -1.6253 -0.5011 -1.5815
C 0.2036 -1.6575 0.4657
H 0.6161 -1.7302 -0.5354
H 3.4757 2.1277 -0.0404
H -0.3233 1.1394 0.4306
SMILES: CS(=O)(=O)CSCc1ccco1

37
C10H15F3N6O3
H 0.1666 2.0601 -0.5814
C 0.7062 -1.8937 0.0976
N -0.5984 -3.4252 2.6380
H -1.9750 -2.2555 0.8299
H 1.3997 -1.4249 -0.5972
C -1.1130 -2.0459 2.7885
F -2.5869 1.5750 -2.0196
C 3.4032 3.5894 -3.2492
C -2.8205 1.3204 -0.7295
O 0.2994 -0.3448 -2.6131
H 0.9134 -2.9856 1.6764
F -3.7524 0.3641 -0.6867
O -1.7058 0.9722 -0.0654
H -0.1073 -1.4343 4.4526
H 0.2137 -2.7104 -0.4427
H -2.0310 -2.0466 3.3821
H -1.2919 -4.0145 2.1924
H -1.6704 -0.8099 -1.1490
O 1.4863 -2.3834 1.1663
N 1.6695 3.5284 -1.6518
N 3.2899 2.2942 -3.5098
H 2.7040 5.2591 -2.0551
C -0.9822 -0.1530 -0.6173
H -0.4175 -3.8235 3.5514
H 0.7423 -1.2699 3.0573
C -0.3407 -0.8788 0.5692
H -2.2058 -0.6892 1.5877
C -1.4732 -1.4762 1.4136
C 2.5968 4.2098 -2.2962
C 0.0401 0.3249 -1.6465
N 0.6241 1.5267 -1.3045
H 0.1785 -0.1187 1.1598
N 2.3712 1.5840 -2.8606
C 1.5982 2.2326 -1.9927
H 4.1595 4.1252 -3.8026
F -3.3126 2.4075 -0.1668
N -0.1779 -1.1897 3.4749
SMILES: NC(N)C[C@@H](CO)[C@@H](OC(F)(F)F)C(=O)Nc1nccnn1

37
C10H15F3N6O3
N -2.6976 0.5763 0.2212
O -0.3840 -1.1937 1.2563
C -3.9127 1.1461 2.5449
C -4.5428 0.3927 1.5522
H -4.4116 1.3896 3.4736
H -0.1914 -2.7303 -0.1245
O 0.7105 1.2237 -2.1154
F -0.3396 3.1761 -1.8913
H -1.1209 0.6607 -1.3184
H -5.5443 0.0070 1.6657
C -2.1209 1.2560 1.2082
H 0.5328 -1.4031 1.5233
C 2.7267 -0.9602 0.1255
C 0.0984 2.2368 -2.7387
H 1.9451 -2.2321 -1.3882
H -0.0136 -1.2267 -2.0598
H 2.2890 -0.5982 -1.9054
H -1.5433 -1.6167 -0.3375
C 0.3326 -0.8850 -1.0783
C -0.0646 0.5988 -1.0747
F 0.9543 2.7910 -3.5759
H 4.2657 -2.0801 -0.6322
N -3.9352 0.1277 0.4065
N 2.2958 -1.8316 1.2320
C -0.4912 -1.6778 -0.0654
H -0.5031 2.2212 1.8762
O 1.3153 1.7885 0.4828
H 2.8910 -1.6800 2.0370
N -0.8340 1.7244 1.0618
N -2.6842 1.5897 2.3828
H 2.4142 -2.8035 0.9655
C 0.2075 1.3797 0.2156
N 4.1043 -1.1338 -0.3083
H 4.7497 -0.9540 0.4487
F -0.9702 1.8351 -3.4399
H 2.6297 0.0637 0.4743
C 1.8428 -1.1778 -1.1001
SMILES: NC(N)C[C@@H](CO)[C@H](OC(F)(F)F)C(=O)Nc1nccnn1

22
C7H11F3O
C 0.9862 -0.3757 0.2151
F 2.0764 -2.0416 1.4824
H -0.2285 1.7546 -2.2136
H -1.9714 0.3403 -1.1389
H 0.4076 2.1989 -0.6430
C -1.2535 0.5506 0.8496
H -2.4540 -0.0805 2.2499
O -2.5465 0.2621 1.3587
H 1.7872 0.4055 -1.6311
F 3.0910 -1.3221 -0.2746
C 1.8810 -1.5895 0.2353
F 1.3739 -2.6068 -0.4738
H -0.8733 -1.4702 0.2756
C 0.8151 0.1642 -1.2031
H -0.2357 -1.0534 1.8670
H -2.0604 1.9826 -0.5157
H -0.7763 1.3251 1.4650
C -0.3691 -0.6880 0.8471
H 0.3673 -0.6139 -1.8256
C -1.4349 1.0912 -0.5534
C -0.0862 1.3942 -1.1953
H 1.5042 0.3725 0.8223
SMILES: O[C@@H]1CCC[C@H](C(F)(F)F)C1